# Computed conformers (isolated molecules, atoms numbered as in the SMILES, hydrogens last, from a machine-learned potential, ±0.4 kJ/mol)

## O=C(Nc1cccc(C(=O)Oc2cccnn2)c1)Nc1cscn1

| conformer | shape | energy above the lowest (kJ/mol) |
| --- | --- | --- |
| 1 | O1-C2-N3-C4 1°; C2-N3-C4-C5 2°; C7-C8-C9-O10 179°; C8-C9-O11-C12 180°; C9-O11-C12-C13 58°; hydrogen bond N3-H···N24 1.90 Å | 0.00 |
| 2 | O1-C2-N3-C4 1°; C2-N3-C4-C5 174°; C7-C8-C9-O10 -2°; C8-C9-O11-C12 179°; C9-O11-C12-C13 -61°; hydrogen bond N3-H···N24 1.90 Å | 4.05 |
| 3 | O1-C2-N3-C4 1°; C2-N3-C4-C5 -172°; C7-C8-C9-O10 2°; C8-C9-O11-C12 -179°; C9-O11-C12-C13 58°; hydrogen bond N3-H···N24 1.91 Å | 4.10 |

## FC(F)(F)COc1cccc(-c2ccccc2)c1

| conformer | shape | energy above the lowest (kJ/mol) |
| --- | --- | --- |
| 1 | F1-C2-C5-O6 -180°; C2-C5-O6-C7 -179°; C5-O6-C7-C8 180°; C10-C11-C12-C13 -140° | 0.00 |
| 2 | F1-C2-C5-O6 -61°; C2-C5-O6-C7 -179°; C5-O6-C7-C8 -1°; C10-C11-C12-C13 -142° | 0.30 |
| 3 | F1-C2-C5-O6 -178°; C2-C5-O6-C7 -98°; C5-O6-C7-C8 -166°; C10-C11-C12-C13 40° | 3.54 |
| 4 | F1-C2-C5-O6 60°; C2-C5-O6-C7 -98°; C5-O6-C7-C8 13°; C10-C11-C12-C13 -39° | 4.46 |

## S[C@H]1CO[C@H]2OCC[C@@H]21

| conformer | shape | energy above the lowest (kJ/mol) |
| --- | --- | --- |
| 1 | H10-S1-C2-C3 -62° | 0.00 |
| 2 | H10-S1-C2-C3 68° | 0.95 |
| 3 | H10-S1-C2-C3 172° | 1.87 |